A relaxed molecule: computed positions (bohr); atoms in the order of the SMILES, hydrogens last

25
C9H12O4
C 3.732 -0.400 -4.099
C 1.356 -0.262 -4.907
C -0.895 0.080 -3.227
O -0.042 0.368 -0.704
C -1.855 1.100 0.968
C -1.333 1.460 3.401
O 1.092 1.058 4.275
C 1.520 1.562 6.753
C 4.211 0.986 7.410
O -0.064 2.345 8.175
C -2.643 -2.152 -3.470
C -4.552 -2.224 -5.461
O -5.247 -1.705 -2.904
H 4.177 -0.234 -2.113
H 5.264 -0.671 -5.420
H 0.925 -0.429 -6.902
H -1.951 1.772 -3.800
H -3.753 1.365 0.267
H -2.722 2.056 4.760
H 4.560 -1.022 7.144
H 5.468 2.012 6.148
H 4.564 1.511 9.358
H -1.902 -3.914 -2.731
H -4.725 -0.631 -6.735
H -5.186 -4.027 -6.184

SMILES: C=C[C@H](O/C=C\OC(C)=O)[C@@H]1CO1